## Tautomers (computed, isolated molecules, 298.15 K, ±0.018 to 0.04 eV)

tautomer A: tautomer B, ΔH (A to B) (eV), ΔG (A to B) (eV)
CN(c1n[nH]c2nccnc12)C1CCC2CCCC2N1: CN(c1[nH]nc2nccnc12)C1CCC2CCCC2N1, 0.146, 0.163
CN(c1nnc2ncc[nH]c1-2)C1CCC2CCCC2N1: CN(c1[nH]nc2nccnc12)C1CCC2CCCC2N1, -0.810, -0.813
CN(c1nnc2[nH]ccnc1-2)C1CCC2CCCC2N1: CN(c1[nH]nc2nccnc12)C1CCC2CCCC2N1, -0.743, -0.714
CC(C)(C)C(O)=C(O)OCF: CC(C)(C)C(O)C(=O)OCF, -1.133, -1.116
CC(C)(C)C(=O)C(O)OCF: CC(C)(C)C(O)C(=O)OCF, -0.453, -0.449
N#Cc1cccc(C(O)=NCCl)c1: N#Cc1cccc(C(=O)NCCl)c1, -0.481, -0.495
C=C(O)c1csc(C(F)(F)F)n1: CC(=O)c1csc(C(F)(F)F)n1, -0.469, -0.500
C=CCSCN=C(C)O: C=CCSCNC(C)=O, -0.612, -0.634
C=CCSCNC(=C)O: C=CCSCNC(C)=O, -1.181, -1.182
OCNC(OC(F)(F)F)=C(O)O: O=C(O)C(NCO)OC(F)(F)F, -0.853, -0.859
CC(O)=C1C=C(CC(=O)O)C1: CC(=O)C1=CC(CC(=O)O)C1, -0.488, -0.506
CC(=O)C1C=C(CC(=O)O)C1: CC(=O)C1=CC(CC(=O)O)C1, -0.089, -0.110
C=C(O)C1=CC(C=C(O)O)C1: CC(=O)C1=CC(CC(=O)O)C1, -1.545, -1.577
C=C(O)C1=CC(CC(=O)O)C1: CC(=O)C1=CC(CC(=O)O)C1, -0.443, -0.478
OC(O)=CCC(O)c1ccccc1: O=C(O)CCC(O)c1ccccc1, -0.963, -0.950
C#CC1C=C(O)N(N(C)C)C1: C#CC1CC(=O)N(N(C)C)C1, -0.988, -1.012
OC(O)=C1C=NC(=S)N1: O=C(O)c1c[nH]c(S)n1, -1.285, -1.296
OC(O)=C1C=NC(S)=N1: O=C(O)c1c[nH]c(S)n1, -0.926, -0.957
O=C(O)C1C=NC(=S)N1: O=C(O)c1c[nH]c(S)n1, -0.646, -0.666
O=C(O)c1c[nH]c(=S)[nH]1: O=C(O)c1c[nH]c(S)n1, 0.258, 0.217
CC=Nc1nc(OCCB(O)O)c(B(O)O)nc1SC: C=CNc1nc(OCCB(O)O)c(B(O)O)nc1SC, -0.141, -0.118
C=CN=c1[nH]c(OCCB(O)O)c(B(O)O)nc1SC: C=CNc1nc(OCCB(O)O)c(B(O)O)nc1SC, -0.822, -0.817